## Bonds broken and formed (computed, isolated molecules, 298.15 K, bond dissociation enthalpies in kJ/mol, ±2 kJ/mol)

COC(=O)c1cc(NC(C)=O)[nH]n1 + CCl -> CNC(C)=O + COC(=O)c1cc(Cl)[nH]n1: ΔH 32.7 kJ/mol
  broken: N-C in COC(=O)c1cc(NC(C)=O)[nH]n1 497.9, C-Cl in CCl 349.7
  formed: N-C in CNC(C)=O 394.4, C-Cl in COC(=O)c1cc(Cl)[nH]n1 420.5

COC(=O)c1cc(O)[nH]n1 + F -> Oc1cc(F)n[nH]1 + COC=O: ΔH 74.7 kJ/mol
  broken: C-C in COC(=O)c1cc(O)[nH]n1 461.5, F-H in F 570.3
  formed: C-F in Oc1cc(F)n[nH]1 541.2, C-H in COC=O 415.9